Conformers of CSc1nc(C(=O)CBr)nn1C(=O)NCN[C@@H]1CCSCO1 (calculated, gas phase, atoms numbered as in the SMILES, hydrogens last, ±0.4 kJ/mol):

| conformer | shape | ΔE (kJ/mol) |
| --- | --- | --- |
| 1 | C1-S2-C3-N4 -1°; N4-C5-C6-O7 -168°; C5-C6-C8-Br9 76°; N10-N11-C12-O13 -179°; N11-C12-N14-C15 -160°; N16 on C17 equatorial | 0.0 |
| 2 | C1-S2-C3-N4 1°; N4-C5-C6-O7 -167°; C5-C6-C8-Br9 75°; N10-N11-C12-O13 173°; N11-C12-N14-C15 166° | 1.3 |
| 3 | C1-S2-C3-N4 0°; N4-C5-C6-O7 -10°; C5-C6-C8-Br9 -77°; N10-N11-C12-O13 179°; N11-C12-N14-C15 173°; N16 on C17 equatorial | 18.7 |
| 4 | C1-S2-C3-N4 -8°; N4-C5-C6-O7 -168°; C5-C6-C8-Br9 76°; N10-N11-C12-O13 -159°; N11-C12-N14-C15 27°; N16 on C17 equatorial | 25.3 |